# Bond strengths (computed, isolated molecules, 298.15 K, from a machine-learned potential, ±0.5 kcal/mol)

## CSCSCC(F)(F)F

bond,radicals formed,bond dissociation enthalpy (kcal/mol)
C-S,methyl radical ([CH3]) + FC(F)(F)CSC[S],75.6
C-S,C[S] + [CH2]SCC(F)(F)F,68.4
C-S,[CH2]SC + FC(F)(F)C[S],68.6
C-S,CSC[S] + [CH2]C(F)(F)F,75.6
C-C,[CH2]SCSC + F[C](F)F,92.6
C-F,CSCSC[C](F)F + fluorine atom ([F]),126.0
C-H,[CH2]SCSCC(F)(F)F + hydrogen atom ([H]),94.8
C-H,CS[CH]SCC(F)(F)F + hydrogen atom ([H]),91.3
C-H,CSCS[CH]C(F)(F)F + hydrogen atom ([H]),95.4

## CSCSCC(N)=O

bond,radicals formed,bond dissociation enthalpy (kcal/mol)
C-S,methyl radical ([CH3]) + NC(=O)CSC[S],74.9
C-S,C[S] + [CH2]SCC(N)=O,66.4
C-S,[CH2]SC + NC(=O)C[S],66.8
C-S,CSC[S] + [CH2]C(N)=O,70.8
C-C,[CH2]SCSC + N[C]=O,80.2
C-N,CSCSC[C]=O + amino radical ([NH2]),98.3
C-H,[CH2]SCSCC(N)=O + hydrogen atom ([H]),94.5
C-H,CS[CH]SCC(N)=O + hydrogen atom ([H]),90.0
C-H,CSCS[CH]C(N)=O + hydrogen atom ([H]),88.9
N-H,CSCSCC([NH])=O + hydrogen atom ([H]),112.1

## CSCSCC1CC1

bond,radicals formed,bond dissociation enthalpy (kcal/mol)
C-S,methyl radical ([CH3]) + [S]CSCC1CC1,74.2
C-S,C[S] + [CH2]SCC1CC1,67.5
C-S,[CH2]SC + [S]CC1CC1,68.0
C-S,CSC[S] + [CH2]C1CC1,72.5
C-C,[CH2]SCSC + [CH]1CC1,92.7
C-H,[CH2]SCSCC1CC1 + hydrogen atom ([H]),94.4
C-H,CS[CH]SCC1CC1 + hydrogen atom ([H]),90.7
C-H,CSCS[CH]C1CC1 + hydrogen atom ([H]),94.9
C-H,CSCSC[C]1CC1 + hydrogen atom ([H]),107.3
C-H,CSCSCC1[CH]C1 + hydrogen atom ([H]),109.0